Calculated effects of one substituent (isolated molecules, 298.15 K, machine-learned potential, ±0.5 kcal/mol)

Bond dissociation enthalpy:

substituent: molecule | product | bond dissociation enthalpy (kcal/mol)
2-thienyl: O=[N+]([O-])CC(Br)c1cccs1 | O=[N+]([O-])C[C](Br)c1cccs1 + [H] | 85.3
cyano: N#CC(Br)C[N+](=O)[O-] | N#C[C](Br)C[N+](=O)[O-] + [H] | 90.6
hydroxy: O=[N+]([O-])CC(O)Br | O=[N+]([O-])C[C](O)Br + [H] | 96.1
H: O=[N+]([O-])CCBr | O=[N+]([O-])C[CH]Br + [H] | 98.8
fluoro: O=[N+]([O-])CC(F)Br | O=[N+]([O-])C[C](F)Br + [H] | 99.7
acetoxy: CC(=O)OC(Br)C[N+](=O)[O-] | CC(=O)O[C](Br)C[N+](=O)[O-] + [H] | 99.9
trifluoromethoxy: O=[N+]([O-])CC(Br)OC(F)(F)F | O=[N+]([O-])C[C](Br)OC(F)(F)F + [H] | 100.3

formyl: O=CC(OC(F)(F)F)c1ccccc1 | O=C[CH]OC(F)(F)F + [c]1ccccc1 | 91.8
acetyl: CC(=O)C(OC(F)(F)F)c1ccccc1 | CC(=O)[CH]OC(F)(F)F + [c]1ccccc1 | 93.2
cyano: N#CC(OC(F)(F)F)c1ccccc1 | N#C[CH]OC(F)(F)F + [c]1ccccc1 | 94.0
carbamoyl: NC(=O)C(OC(F)(F)F)c1ccccc1 | NC(=O)[CH]OC(F)(F)F + [c]1ccccc1 | 96.2
dimethylamino: CN(C)C(OC(F)(F)F)c1ccccc1 | CN(C)[CH]OC(F)(F)F + [c]1ccccc1 | 100.6
H: FC(F)(F)OCc1ccccc1 | [CH2]OC(F)(F)F + [c]1ccccc1 | 102.5

Loss of water:

substituent: molecule | product | reaction enthalpy (kcal/mol)
isopropenyl: C=C(C)CC(O)OC | C=C(C)C=COC + O | 12.3
2-furyl: COC(O)Cc1ccco1 | COC=Cc1ccco1 + O | 12.4
cyano: COC(O)CC#N | COC=CC#N + O | 12.6
carboxy: COC(O)CC(=O)O | COC=CC(=O)O + O | 12.9
4-nitrophenyl: COC(O)Cc1ccc([N+](=O)[O-])cc1 | COC=Cc1ccc([N+](=O)[O-])cc1 + O | 13.2
4-pyridyl: COC(O)Cc1ccncc1 | COC=Cc1ccncc1 + O | 13.3
dihydroxyboryl: COC(O)CB(O)O | COC=CB(O)O + O | 13.4
methoxycarbonyl: COC(=O)CC(O)OC | COC=CC(=O)OC + O | 13.4
4-chlorophenyl: COC(O)Cc1ccc(Cl)cc1 | COC=Cc1ccc(Cl)cc1 + O | 13.9
tert-butyl: COC(O)CC(C)(C)C | COC=CC(C)(C)C + O | 14.0
phenyl: COC(O)Cc1ccccc1 | COC=Cc1ccccc1 + O | 14.0
trifluoromethyl: COC(O)CC(F)(F)F | COC=CC(F)(F)F + O | 14.4
carbamoyl: COC(O)CC(N)=O | COC=CC(N)=O + O | 15.1
methyl: CCC(O)OC | CC=COC + O | 15.3
amino: COC(O)CN | COC=CN + O | 15.9
dimethylamino: COC(O)CN(C)C | COC=CN(C)C + O | 17.0
methylsulfonyl: COC(O)CS(C)(=O)=O | COC=CS(C)(=O)=O + O | 17.0
phenoxy: COC(O)COc1ccccc1 | COC=COc1ccccc1 + O | 17.2
chloro: COC(O)CCl | COC=CCl + O | 17.6
methylthio: COC(O)CSC | COC=CSC + O | 18.4